## Conformers, computed (isolated molecules, atoms numbered as in the SMILES, hydrogens last, machine-learned potential, ±0.1 kcal/mol)

### C#CC/N=C/CCN

{"conformer": "1", "shape": "C2-C3-N4-C5 120°; N4-C5-C6-C7 2°; C5-C6-C7-N8 67°; C6-C7-N8-H17 -72°", "delta_e_kcal_per_mol": 0.00}
{"conformer": "2", "shape": "C2-C3-N4-C5 -119°; N4-C5-C6-C7 -1°; C5-C6-C7-N8 -65°; C6-C7-N8-H17 -58°", "delta_e_kcal_per_mol": 0.65}
{"conformer": "3", "shape": "C2-C3-N4-C5 -112°; N4-C5-C6-C7 -99°; C5-C6-C7-N8 66°; C6-C7-N8-H17 62°", "delta_e_kcal_per_mol": 1.20}
{"conformer": "4", "shape": "C2-C3-N4-C5 -119°; N4-C5-C6-C7 1°; C5-C6-C7-N8 -177°; C6-C7-N8-H17 -68°", "delta_e_kcal_per_mol": 1.74}
{"conformer": "5", "shape": "C2-C3-N4-C5 -119°; N4-C5-C6-C7 -122°; C5-C6-C7-N8 -64°; C6-C7-N8-H17 173°", "delta_e_kcal_per_mol": 1.81}

### C#CC/N=C/CNC(C)=O

{"conformer": "1", "shape": "C2-C3-N4-C5 -119°; N4-C5-C6-N7 0°; C5-C6-N7-C8 -180°; C6-N7-C8-C9 179°", "delta_e_kcal_per_mol": 0.00}
{"conformer": "2", "shape": "C2-C3-N4-C5 -119°; N4-C5-C6-N7 0°; C5-C6-N7-C8 171°; C6-N7-C8-C9 -178°", "delta_e_kcal_per_mol": 0.03}
{"conformer": "3", "shape": "C2-C3-N4-C5 179°; N4-C5-C6-N7 0°; C5-C6-N7-C8 179°; C6-N7-C8-C9 180°", "delta_e_kcal_per_mol": 1.85}
{"conformer": "4", "shape": "C2-C3-N4-C5 -119°; N4-C5-C6-N7 -124°; C5-C6-N7-C8 -81°; C6-N7-C8-C9 175°", "delta_e_kcal_per_mol": 2.17}
{"conformer": "5", "shape": "C2-C3-N4-C5 118°; N4-C5-C6-N7 -123°; C5-C6-N7-C8 -81°; C6-N7-C8-C9 178°", "delta_e_kcal_per_mol": 2.42}

### C#CC/N=C\CNC(C)=O

{"conformer": "1", "shape": "C2-C3-N4-C5 -71°; N4-C5-C6-N7 -121°; C5-C6-N7-C8 77°; C6-N7-C8-C9 -178°", "delta_e_kcal_per_mol": 0.00}
{"conformer": "2", "shape": "C2-C3-N4-C5 67°; N4-C5-C6-N7 -105°; C5-C6-N7-C8 -92°; C6-N7-C8-C9 176°", "delta_e_kcal_per_mol": 0.14}
{"conformer": "3", "shape": "C2-C3-N4-C5 -66°; N4-C5-C6-N7 104°; C5-C6-N7-C8 88°; C6-N7-C8-C9 -173°", "delta_e_kcal_per_mol": 0.17}